Computed enthalpies of homolysis (isolated molecules, 298.15 K, ±1.8 kJ/mol)

CC(Br)CCS:

| bond | radicals formed | enthalpy of homolysis (kJ/mol) |
| --- | --- | --- |
| C-C | [CH3] + SCC[CH]Br | 377 |
| C-Br | C[CH]CCS + [Br] | 302 |
| C-C | C[CH]Br + [CH2]CS | 373 |
| C-C | [CH2]C(C)Br + [CH2]S | 344 |
| C-S | [CH2]CC(C)Br + [SH] | 316 |
| C-H | [CH2]C(Br)CCS + [H] | 418 |
| C-H | C[C](Br)CCS + [H] | 408 |
| C-H | CC(Br)[CH]CS + [H] | 401 |
| C-H | CC(Br)C[CH]S + [H] | 397 |
| S-H | CC(Br)CC[S] + [H] | 365 |

SC1C=CNC=C1:

| bond | radicals formed | enthalpy of homolysis (kJ/mol) |
| --- | --- | --- |
| C-S | [SH] + [CH]1C=CNC=C1 | 206 |
| S-H | [S]C1C=CNC=C1 + [H] | 366 |
| C-H | S[C]1C=CNC=C1 + [H] | 304 |
| C-H | SC1[C]=CNC=C1 + [H] | 479 |
| C-H | SC1C=[C]NC=C1 + [H] | 470 |
| N-H | SC1C=C[N]C=C1 + [H] | 346 |

NCC(=O)NCCO:

| bond | radicals formed | enthalpy of homolysis (kJ/mol) |
| --- | --- | --- |
| C-N | [NH2] + [CH2]C(=O)NCCO | 355 |
| C-C | [CH2]N + O=[C]NCCO | 351 |
| C-N | NC[C]=O + [NH]CCO | 412 |
| C-N | [NH]C(=O)CN + [CH2]CO | 419 |
| C-C | [CH2]NC(=O)CN + [CH2]O | 344 |
| C-O | [CH2]CNC(=O)CN + [OH] | 407 |
| N-H | [NH]CC(=O)NCCO + [H] | 418 |
| C-H | N[CH]C(=O)NCCO + [H] | 366 |
| N-H | NCC(=O)[N]CCO + [H] | 458 |
| C-H | NCC(=O)N[CH]CO + [H] | 391 |
| C-H | NCC(=O)NC[CH]O + [H] | 388 |
| O-H | NCC(=O)NCC[O] + [H] | 445 |

N#CCC=NCS:

| bond | radicals formed | enthalpy of homolysis (kJ/mol) |
| --- | --- | --- |
| C-C | [C]#N + [CH2]C=NCS | 448 |
| C-C | [CH2]C#N + [CH]=NCS | 345 |
| C-N | [N]=CCC#N + [CH2]S | 294 |
| C-S | [CH2]N=CCC#N + [SH] | 260 |
| C-H | N#C[CH]C=NCS + [H] | 353 |
| C-H | N#CC[C]=NCS + [H] | 416 |
| C-H | N#CCC=N[CH]S + [H] | 343 |
| S-H | N#CCC=NC[S] + [H] | 361 |